**Calculated geometry (isolated molecules, Å, at the energy minimum)**

C[Si](C)(C)c1ccccc1/C=C/n1cnnc1Cl, C13H16ClN3Si:

34
C[Si](C)(C)c1ccccc1/C=C/n1cnnc1Cl C13H16ClN3Si
C -0.5506 2.2217 0.9285
Si 0.9724 1.2036 1.2966
C 1.5742 1.6379 3.0102
C 2.3393 1.6127 0.0844
C 0.5685 -0.6395 1.2531
C 0.8382 -1.4102 2.3909
C 0.5453 -2.7687 2.4514
C -0.0273 -3.3971 1.3536
C -0.3042 -2.6614 0.2097
C -0.0265 -1.2922 0.1508
C -0.3641 -0.5372 -1.0633
C -1.4158 -0.8165 -1.8383
N -1.6869 -0.1231 -3.0330
C -0.8275 0.5474 -3.8626
N -1.4625 1.0796 -4.8678
N -2.8055 0.7664 -4.7244
C -2.8993 0.0566 -3.6403
Cl -4.3314 -0.5860 -3.0004
H -0.9548 2.0356 -0.0664
H -0.3140 3.2850 0.9989
H -1.3392 2.0068 1.6509
H 0.8280 1.4073 3.7717
H 2.4969 1.1169 3.2681
H 1.7767 2.7093 3.0602
H 2.0583 1.4665 -0.9585
H 3.2197 0.9990 0.2792
H 2.6303 2.6587 0.1980
H 1.2868 -0.9408 3.2562
H 0.7718 -3.3320 3.3457
H -0.2444 -4.4556 1.3803
H -0.7141 -3.1579 -0.6599
H 0.2654 0.3035 -1.3252
H -2.1385 -1.5823 -1.5992
H 0.2346 0.5861 -3.6991

Rotational constants (GHz): 0.532, 0.189, 0.159

c1nnc(CNCN[C@@H]2CC[C@@H]3CCCC[C@@H]3O2)s1, C13H22N4OS:

41
c1nnc(CNCN[C@@H]2CC[C@@H]3CCCC[C@@H]3O2)s1 C13H22N4OS
C 4.4414 -1.1423 1.3560
N 4.0244 0.0552 1.0736
N 2.9249 0.3979 1.8204
C 2.5571 -0.5428 2.6394
C 1.3940 -0.4241 3.5726
N 0.5589 -1.6142 3.4905
C -0.1704 -1.7106 2.2327
N -1.0291 -0.5656 1.9438
C -0.5816 0.2820 0.8816
C -1.4804 1.4914 0.7165
C -1.0106 2.3448 -0.4610
C -0.8187 1.4973 -1.7196
C -2.1682 1.0579 -2.3234
C -2.1186 -0.3198 -2.9899
C -0.7622 -0.5303 -3.6466
C 0.3299 -0.6116 -2.5772
C 0.0744 0.3074 -1.3827
O -0.5328 -0.4627 -0.3405
S 3.5264 -1.9664 2.5505
H 5.2909 -1.5892 0.8656
H 1.7656 -0.3374 4.5938
H 0.8692 0.5035 3.3255
H -0.1055 -1.5919 4.2531
H -0.7702 -2.6173 2.2786
H 0.5563 -1.8405 1.4294
H -1.9814 -0.8552 1.7706
H 0.4410 0.6115 1.1040
H -1.4742 2.0705 1.6399
H -2.5023 1.1365 0.5576
H -0.0588 2.8130 -0.1958
H -1.7220 3.1505 -0.6522
H -0.2794 2.0942 -2.4612
H -2.4676 1.8068 -3.0601
H -2.9406 1.0617 -1.5533
H -2.2677 -1.0972 -2.2383
H -2.9257 -0.4105 -3.7173
H -0.5615 0.3028 -4.3264
H -0.7539 -1.4364 -4.2524
H 0.3949 -1.6277 -2.1856
H 1.3014 -0.3740 -3.0122
H 1.0329 0.6830 -0.9998

Rotational constants (GHz): 0.595, 0.205, 0.183

c1nnc(CNCN[C@@H]2CC[C@@H]3CCCC[C@H]3O2)s1, C13H22N4OS:

41
c1nnc(CNCN[C@@H]2CC[C@@H]3CCCC[C@H]3O2)s1 C13H22N4OS
C -2.6914 -4.7357 1.6491
N -2.6425 -4.5169 0.3692
N -2.6743 -3.1751 0.0823
C -2.7529 -2.4346 1.1479
C -2.8336 -0.9442 1.1147
N -2.0593 -0.3741 2.2040
C -2.1791 1.0767 2.2845
N -1.8039 1.8765 1.1296
C -0.4368 1.7955 0.7197
C -0.1339 2.7957 -0.3762
C 1.3457 2.7610 -0.7670
C 1.9198 1.3369 -0.7058
C 2.9575 1.0854 -1.7958
C 3.4831 -0.3450 -1.7657
C 2.3338 -1.3426 -1.8711
C 1.3074 -1.1063 -0.7685
C 0.7944 0.3195 -0.8015
O -0.1178 0.4553 0.2879
S -2.7719 -3.3267 2.6247
H -2.6681 -5.7296 2.0659
H -2.5032 -0.6324 0.1192
H -3.8761 -0.6396 1.2420
H -1.0852 -0.6006 2.0370
H -3.2176 1.3114 2.5188
H -1.5633 1.4044 3.1217
H -2.4176 1.7114 0.3422
H 0.1754 2.0104 1.6040
H -0.4294 3.7853 -0.0332
H -0.7637 2.5510 -1.2358
H 1.4597 3.1580 -1.7776
H 1.9179 3.4160 -0.1086
H 2.3940 1.1780 0.2696
H 3.7735 1.8042 -1.6950
H 2.4907 1.2761 -2.7683
H 4.1969 -0.4999 -2.5759
H 4.0225 -0.5141 -0.8292
H 1.8516 -1.2351 -2.8471
H 2.7078 -2.3651 -1.8165
H 0.4656 -1.7948 -0.8563
H 1.7677 -1.2749 0.2092
H 0.2566 0.4787 -1.7478

Rotational constants (GHz): 0.527, 0.196, 0.152

c1nnc(CNCN[C@@H]2CC[C@H]3CCCC[C@@H]3O2)s1, C13H22N4OS:

41
c1nnc(CNCN[C@@H]2CC[C@H]3CCCC[C@@H]3O2)s1 C13H22N4OS
C 2.9972 -4.9114 1.6204
N 4.1693 -4.4343 1.3258
N 4.2322 -3.0791 1.5349
C 3.1168 -2.5891 1.9844
C 2.9183 -1.1505 2.3352
N 1.5207 -0.7849 2.1988
C 1.2654 0.5730 2.6704
N -0.1145 0.9655 2.5340
C -0.5125 1.3956 1.2359
C -1.9721 1.8089 1.2202
C -2.4015 2.2191 -0.1839
C -2.0567 1.1320 -1.1917
C -2.3670 1.5272 -2.6306
C -1.9865 0.4143 -3.6017
C -0.5172 0.0319 -3.4462
C -0.1912 -0.3458 -2.0037
C -0.5836 0.7700 -1.0588
O -0.2824 0.3560 0.2682
S 1.8595 -3.7548 2.1793
H 2.7559 -5.9561 1.5095
H 3.6080 -0.5582 1.7224
H 3.2076 -1.0022 3.3788
H 1.2301 -0.8346 1.2279
H 1.8701 1.3214 2.1405
H 1.5500 0.6081 3.7237
H -0.7234 0.2312 2.8728
H 0.1191 2.2483 0.9518
H -2.1148 2.6209 1.9323
H -2.5684 0.9569 1.5585
H -1.8821 3.1407 -0.4678
H -3.4702 2.4387 -0.2094
H -2.6268 0.2281 -0.9438
H -1.8070 2.4354 -2.8792
H -3.4261 1.7760 -2.7236
H -2.1895 0.7209 -4.6284
H -2.6094 -0.4623 -3.4021
H -0.2665 -0.7942 -4.1119
H 0.1065 0.8791 -3.7466
H -0.7425 -1.2455 -1.7171
H 0.8716 -0.5640 -1.8883
H 0.0134 1.6678 -1.2912

Rotational constants (GHz): 0.560, 0.163, 0.136

c1nnc(CNCN[C@@H]2CC[C@H]3CCCC[C@H]3O2)s1, C13H22N4OS:

41
c1nnc(CNCN[C@@H]2CC[C@H]3CCCC[C@H]3O2)s1 C13H22N4OS
C 3.5734 -2.8235 -2.5004
N 3.0441 -4.0074 -2.4258
N 1.7338 -4.0037 -2.8382
C 1.3300 -2.8291 -3.2132
C -0.0389 -2.5387 -3.7469
N -0.4257 -1.1781 -3.4190
C -0.8616 -1.0280 -2.0436
N -1.0748 0.3808 -1.7956
C -1.5775 0.6836 -0.4855
C -1.7374 2.1938 -0.3300
C -1.7587 2.5779 1.1431
C -0.4810 2.1156 1.8739
C -0.8329 1.6021 3.2702
C 0.3406 0.9393 3.9769
C 0.8471 -0.2270 3.1380
C 1.2920 0.2719 1.7702
C 0.2111 1.0405 1.0304
O -0.7805 0.1271 0.5716
S 2.5267 -1.5917 -3.0788
H 4.5932 -2.6289 -2.2103
H -0.0156 -2.6370 -4.8323
H -0.7141 -3.3091 -3.3580
H -1.1554 -0.8524 -4.0379
H -1.8030 -1.5528 -1.8318
H -0.0951 -1.4696 -1.3980
H -0.2164 0.8868 -1.9810
H -2.5416 0.1838 -0.3757
H -2.6521 2.5005 -0.8348
H -0.9149 2.7004 -0.8411
H -2.6210 2.0978 1.6118
H -1.9012 3.6526 1.2545
H 0.2158 2.9551 1.9716
H -1.2362 2.4274 3.8614
H -1.6346 0.8650 3.1674
H 1.1488 1.6633 4.1215
H 0.0368 0.5987 4.9676
H 0.0474 -0.9610 3.0174
H 1.6773 -0.7317 3.6335
H 2.1463 0.9435 1.8993
H 1.6210 -0.5527 1.1358
H 0.6846 1.5150 0.1617

Rotational constants (GHz): 0.587, 0.175, 0.147

Cc1cc(C#N)nc(C(C)C)c1, C10H12N2:

24
Cc1cc(C#N)nc(C(C)C)c1 C10H12N2
C -3.0541 -1.3710 -0.9420
C -1.9468 -0.5752 -0.3189
C -2.2039 0.3551 0.6837
C -1.1306 1.0407 1.2411
C -1.3825 2.0112 2.2813
N -1.6263 2.7797 3.1116
N 0.1445 0.8742 0.8823
C 0.3952 -0.0161 -0.0820
C 1.8412 -0.1861 -0.4741
C 2.6594 -0.6778 0.7174
C 2.4032 1.1268 -1.0139
C -0.6202 -0.7493 -0.6977
H -3.2186 -2.2909 -0.3802
H -2.8107 -1.6448 -1.9662
H -3.9864 -0.8103 -0.9424
H -3.2093 0.5507 1.0284
H 1.8799 -0.9392 -1.2645
H 2.6170 0.0541 1.5224
H 2.2782 -1.6255 1.0968
H 3.7006 -0.8178 0.4290
H 1.8388 1.4739 -1.8791
H 2.3541 1.8947 -0.2436
H 3.4434 0.9987 -1.3118
H -0.3661 -1.4556 -1.4774

Rotational constants (GHz): 1.080, 0.768, 0.498